Torsional energies of CS[C@@H](C)C#N, computed (isolated molecules, the rest relaxed at each angle, atoms numbered as in the SMILES, hydrogens last, machine-learned potential, ±0.4 kJ/mol)

C1-S2-C3-C4 angle (degrees),relative energy (kJ/mol)
-150,6.2
-120,12.2
-90,4.8
-60,2.0
-30,12.0
0,22.0
30,16.8
60,9.4
90,10.8
120,13.6
150,6.1
180,0.0